Calculated conformers (gas phase, atoms numbered as in the SMILES, hydrogens last, from a machine-learned potential, ±0.004 eV):

C=C(C)C(=O)/C=C/[C@@H](N)O:

| conformer | shape | ΔE (eV) |
| --- | --- | --- |
| 1 | C1-C2-C4-O5 -172°; C2-C4-C6-C7 -176°; C6-C7-C8-N9 15°; C7-C8-N9-H19 66°; C7-C8-O10-H21 55° | 0.000 |
| 2 | C1-C2-C4-O5 172°; C2-C4-C6-C7 167°; C6-C7-C8-N9 123°; C7-C8-N9-H19 61°; C7-C8-O10-H21 54° | 0.002 |
| 3 | C1-C2-C4-O5 151°; C2-C4-C6-C7 -33°; C6-C7-C8-N9 -118°; C7-C8-N9-H19 -177°; C7-C8-O10-H21 65° | 0.019 |
| 4 | C1-C2-C4-O5 171°; C2-C4-C6-C7 168°; C6-C7-C8-N9 13°; C7-C8-N9-H19 -77°; C7-C8-O10-H21 -171° | 0.034 |
| 5 | C1-C2-C4-O5 152°; C2-C4-C6-C7 -34°; C6-C7-C8-N9 119°; C7-C8-N9-H19 -168°; C7-C8-O10-H21 -79° | 0.039 |

C=C(C)C(=O)/C=C\[C@@H](N)O:

| conformer | shape | ΔE (eV) |
| --- | --- | --- |
| 1 | C1-C2-C4-O5 -168°; C2-C4-C6-C7 -155°; C6-C7-C8-N9 161°; C7-C8-N9-H19 -177°; C7-C8-O10-H21 69°; hydrogen bond O10-H···O5 2.02 Å | 0.000 |
| 2 | C1-C2-C4-O5 166°; C2-C4-C6-C7 156°; C6-C7-C8-N9 85°; C7-C8-N9-H19 45°; C7-C8-O10-H21 -167° | 0.053 |
| 3 | C1-C2-C4-O5 163°; C2-C4-C6-C7 166°; C6-C7-C8-N9 -71°; C7-C8-N9-H19 -176°; C7-C8-O10-H21 -61°; hydrogen bond O10-H···O5 1.86 Å | 0.067 |

CC(=O)Oc1ccc(C(C)(C)C)cc1:

| conformer | shape | ΔE (eV) |
| --- | --- | --- |
| 1 | C1-C2-O4-C5 -180°; C2-O4-C5-C6 -64°; C7-C8-C9-C10 60° | 0.000 |
| 2 | C1-C2-O4-C5 1°; C2-O4-C5-C6 91°; C7-C8-C9-C10 -1° | 0.157 |

C=C(C)/C(C)=C/O:

| conformer | shape | ΔE (eV) |
| --- | --- | --- |
| 1 | C1-C2-C4-C5 1°; C4-C6-O7-H17 -2° | 0.000 |
| 2 | C1-C2-C4-C5 0°; C4-C6-O7-H17 180° | 0.012 |
| 3 | C1-C2-C4-C5 136°; C4-C6-O7-H17 -1° | 0.120 |
| 4 | C1-C2-C4-C5 -137°; C4-C6-O7-H17 -173° | 0.123 |

C=C(C)/C(C)=C\O:

| conformer | shape | ΔE (eV) |
| --- | --- | --- |
| 1 | C1-C2-C4-C5 133°; C4-C6-O7-H17 -1° | 0.000 |
| 2 | C1-C2-C4-C5 0°; C4-C6-O7-H17 179° | 0.087 |
| 3 | C1-C2-C4-C5 148°; C4-C6-O7-H17 -169° | 0.163 |

C[Si](C)(C)CC(=N)OCc1ccc(Cl)cc1:

| conformer | shape | ΔE (eV) |
| --- | --- | --- |
| 1 | C1-Si2-C5-C6 -171°; Si2-C5-C6-N7 -85°; C5-C6-O8-C9 -172°; C6-O8-C9-C10 86°; O8-C9-C10-C11 82° | 0.000 |
| 2 | C1-Si2-C5-C6 -60°; Si2-C5-C6-N7 95°; C5-C6-O8-C9 -179°; C6-O8-C9-C10 85°; O8-C9-C10-C11 76° | 0.058 |
| 3 | C1-Si2-C5-C6 -83°; Si2-C5-C6-N7 -115°; C5-C6-O8-C9 -177°; C6-O8-C9-C10 173°; O8-C9-C10-C11 -64° | 0.058 |
| 4 | C1-Si2-C5-C6 169°; Si2-C5-C6-N7 89°; C5-C6-O8-C9 175°; C6-O8-C9-C10 -178°; O8-C9-C10-C11 96° | 0.058 |
| 5 | C1-Si2-C5-C6 -180°; Si2-C5-C6-N7 94°; C5-C6-O8-C9 177°; C6-O8-C9-C10 -176°; O8-C9-C10-C11 -96° | 0.059 |